Calculated reaction thermochemistry (isolated molecules, 298.15 K, ±0.6 kcal/mol)

reaction: ΔH (kcal/mol) | ΔG (kcal/mol)
- CC1CC(N(C)C)CO1 + ClCl → CN(C)C1COC(C)(Cl)C1 + Cl: -36.7 | -36.0
- CC1CC(N(C)C)CO1 + ClCl → CC1CC(Cl)(N(C)C)CO1 + Cl: -36.5 | -36.1
- Nc1cnc(Cl)cn1 + O[N+](=O)[O-] → Nc1cnc(Cl)c([N+](=O)[O-])n1 + O: -22.3 | -21.3
- Nc1cnc(Cl)cn1 + O[N+](=O)[O-] → Nc1ncc(Cl)nc1[N+](=O)[O-] + O: -28.6 | -27.4
- Nc1cnc(Cl)cn1 + ClCl → Nc1cnc(Cl)c(Cl)n1 + Cl: -28.4 | -27.8
- Nc1cnc(Cl)cn1 + ClCl → Nc1ncc(Cl)nc1Cl + Cl: -31.1 | -30.5
- NC(C=O)c1cscn1 + O[N+](=O)[O-] → NC(C=O)c1ncsc1[N+](=O)[O-] + O: -21.8 | -19.9
- NC(C=O)c1cscn1 + ClCl → NC(Cl)(C=O)c1cscn1 + Cl: -31.6 | -30.6
- NC(C=O)c1cscn1 + O → NC(c1cscn1)C(O)O: -9.8 | 2.1
- NC(C=O)c1cscn1 + ClCl → NC(C=O)c1ncsc1Cl + Cl: -22.7 | -22.4
- NC(C=O)c1cscn1 + C#N → N#CC(O)C(N)c1cscn1: -16.0 | -4.6
- NC(C=O)c1cscn1 + ClCl → NC(C=O)c1csc(Cl)n1 + Cl: -26.8 | -26.2
- NC(C=O)c1cscn1 + OO → NC(C(=O)O)c1cscn1 + O: -88.1 | -86.1
- NC(C=O)c1cscn1 + CO → COC(O)C(N)c1cscn1: -14.1 | -0.8
- C=CCC(=O)SCCO + Br → O=C(CCCBr)SCCO: -17.4 | -6.5
- C=CCC(=O)SCCO + Br → CC(Br)CC(=O)SCCO: -20.0 | -8.5
- C=CCC(=O)SCCO → C=CCC(=O)SCC=O + [H][H]: 19.3 | 10.1
- C=CCC(=O)SCCO → C=CCC(=O)SC=C + O: 10.3 | -1.2
- C=CCC(=O)SCCO + C → C=CC + CC(=O)SCCO: 1.6 | -0.5
- C=CCC(=O)SCCO + C=CC=C → O=C(CC1CC=CCC1)SCCO: -40.9 | -25.1
- C=CCC(=O)SCCO + [H][H] → CCCC(=O)SCCO: -31.1 | -21.7
- C=CCC(=O)SCCO + ClCl → C=CC(Cl)C(=O)SCCO + Cl: -25.1 | -24.6